# Isomers, computed (gas phase, 298.15 K, ±0.5 kcal/mol)

## C14H16O

isomer: relative enthalpy (kcal/mol)
CC(C)[C@@H](c1ccccc1)c1ccco1: 0.0
C=C/C=C(/C(=O)CC)c1ccc(C)cc1: 7.4
C#Cc1cccc(C(=O)CC(C)(C)C)c1: 22.5

## C4H8F3NOSi

CC(=O)NC[SiH2]C(F)(F)F: 0.0
O=C(CC(F)(F)F)NC[SiH3]: 6.5
O=CN(C[SiH3])CC(F)(F)F: 16.0
N=C(CC(F)(F)F)OC[SiH3]: 24.2

## C11H14S

c1ccc2c(c1)CCCCSC2: 0.0
CCC(=S)CCc1ccccc1: 8.8
SCCc1cccc(C2CC2)c1: 18.8
C=CCc1ccc(C2CCC2)s1: 36.7